## Computed isomers (gas phase, 298.15 K, ±0.8 kJ/mol)

### C5H6FN

| isomer | ΔH relative to the lowest isomer listed (kJ/mol) |
| --- | --- |
| CC#C/C=N/CF | 0 |
| CC#C/C=N\CF | 7 |

### C8H15N

| isomer | ΔH relative to the lowest isomer listed (kJ/mol) |
| --- | --- |
| C=C[C@H]1CCC[C@H]1NC | 0 |
| C=C[C@H]1CCC[C@@H]1NC | 1 |

### C8H15BrO

| isomer | ΔH relative to the lowest isomer listed (kJ/mol) |
| --- | --- |
| CC(C)[C@H]1CCC[C@@H](Br)O1 | 13 |
| CC(C)[C@H]1CCC[C@H](Br)O1 | 0 |